Computed conformers (isolated molecules, atoms numbered as in the SMILES, hydrogens last, ±0.4 kJ/mol):

**C/N=C(/Cc1ccc(N)cc1)C(F)(F)F**

conformer: shape, relative energy (kJ/mol)
- 1: N2-C3-C4-C5 106°; C3-C4-C5-C6 117°; C7-C8-N9-H23 -27°; N2-C3-C12-F13 55°, 0.00
- 2: N2-C3-C4-C5 -104°; C3-C4-C5-C6 65°; C7-C8-N9-H23 -27°; N2-C3-C12-F13 -60°, 0.18
- 3: N2-C3-C4-C5 106°; C3-C4-C5-C6 -63°; C7-C8-N9-H23 -27°; N2-C3-C12-F13 -64°, 0.28

**C/N=C(\Cc1ccc(N)cc1)C1CCC1**

- 1: N2-C3-C4-C5 -123°; C3-C4-C5-C6 66°; C7-C8-N9-H23 -27°; N2-C3-C12-C13 88°, 0.00
- 2: N2-C3-C4-C5 131°; C3-C4-C5-C6 105°; C7-C8-N9-H23 -27°; N2-C3-C12-C13 -91°, 0.08
- 3: N2-C3-C4-C5 118°; C3-C4-C5-C6 123°; C7-C8-N9-H23 27°; N2-C3-C12-C13 112°, 0.17
- 4: N2-C3-C4-C5 122°; C3-C4-C5-C6 119°; C7-C8-N9-H23 -156°; N2-C3-C12-C13 11°, 0.28
- 5: N2-C3-C4-C5 159°; C3-C4-C5-C6 -89°; C7-C8-N9-H23 -156°; N2-C3-C12-C13 -104°, 1.30

**C/N=C(/Cc1ccc(N)cc1)S(C)(=O)=O**

- 1: N2-C3-C4-C5 107°; C3-C4-C5-C6 -68°; C7-C8-N9-H23 -156°; N2-C3-S12-C13 -84°, 0.00
- 2: N2-C3-C4-C5 -106°; C3-C4-C5-C6 -109°; C7-C8-N9-H23 26°; N2-C3-S12-C13 83°, 0.72
- 3: N2-C3-C4-C5 108°; C3-C4-C5-C6 141°; C7-C8-N9-H23 -157°; N2-C3-S12-C13 -169°, 9.20

**C/N=C(\Cc1ccc(N)cc1)S(C)(=O)=O**

- 1: N2-C3-C4-C5 64°; C3-C4-C5-C6 -123°; C7-C8-N9-H23 -156°; N2-C3-S12-C13 0°, 0.00
- 2: N2-C3-C4-C5 67°; C3-C4-C5-C6 -119°; C7-C8-N9-H23 -157°; N2-C3-S12-C13 0°, 0.34
- 3: N2-C3-C4-C5 -65°; C3-C4-C5-C6 121°; C7-C8-N9-H23 -27°; N2-C3-S12-C13 0°, 0.57
- 4: N2-C3-C4-C5 107°; C3-C4-C5-C6 91°; C7-C8-N9-H23 -26°; N2-C3-S12-C13 23°, 11.17

**C/N=C(/Cc1ccc(N)cc1)[Si](C)(C)C**

- 1: N2-C3-C4-C5 109°; C3-C4-C5-C6 136°; C7-C8-N9-H23 28°; N2-C3-Si12-C13 -69°, 0.00
- 2: N2-C3-C4-C5 110°; C3-C4-C5-C6 134°; C7-C8-N9-H23 -29°; N2-C3-Si12-C13 168°, 0.39

**C/N=C(\Cc1ccc(N)cc1)[Si](C)(C)C**

- 1: N2-C3-C4-C5 113°; C3-C4-C5-C6 126°; C7-C8-N9-H23 -156°; N2-C3-Si12-C13 -91°, 0.00
- 2: N2-C3-C4-C5 116°; C3-C4-C5-C6 120°; C7-C8-N9-H23 -156°; N2-C3-Si12-C13 23°, 0.04
- 3: N2-C3-C4-C5 112°; C3-C4-C5-C6 129°; C7-C8-N9-H23 156°; N2-C3-Si12-C13 35°, 0.23
- 4: N2-C3-C4-C5 108°; C3-C4-C5-C6 -42°; C7-C8-N9-H23 -156°; N2-C3-Si12-C13 46°, 0.32
- 5: N2-C3-C4-C5 66°; C3-C4-C5-C6 30°; C7-C8-N9-H23 -156°; N2-C3-Si12-C13 -125°, 4.71